Geometry and vibrations of NC[C@H]1C[C@H](Oc2nnns2)c2nnnc(C(N)=O)c2S1, C9H10N8O2S2, computed (isolated molecules, Å, at the energy minimum)

Harmonic vibrations (cm^-1): 21, 29, 40, 48, 78, 97, 114, 136, 153, 163, 199, 207, 220, 262, 275, 296, 327, 329, 344, 375, 400, 421, 438, 489, 500, 529, 552, 591, 594, 622, 639, 649, 659, 690, 714, 741, 762, 820, 826, 841, 852, 883, 911, 936, 942, 995, 1008, 1044, 1067, 1084, 1097, 1103, 1111, 1146, 1171, 1194, 1220, 1266, 1277, 1302, 1324, 1327, 1330, 1351, 1371, 1392, 1404, 1424, 1438, 1486, 1506, 1514, 1524, 1547, 1603, 1664, 1761, 2995, 3039, 3050, 3082, 3116, 3117, 3516, 3592, 3604, 3740
Zero-point energy: 136.7 kcal/mol
Entropy at 298.15 K (vibrations below 60 cm^-1 counted as 60): 590.8 J/(mol K)
Rotational constants (GHz): 0.467, 0.164, 0.131

31
NC[C@H]1C[C@H](Oc2nnns2)c2nnnc(C(N)=O)c2S1 C9H10N8O2S2
H -1.56 -1.00 -0.97
N 0.15 -1.15 2.53
H -2.19 0.64 -0.85
N -1.36 1.85 -3.02
H 0.19 1.49 -0.95
O -0.87 1.34 1.35
S -1.89 3.65 2.15
N -3.59 3.71 2.12
N -4.07 2.61 1.71
C -1.33 0.01 -0.64
C -0.12 0.54 -1.38
C 3.35 -2.44 0.20
C -0.40 0.75 -2.87
C 2.17 -1.90 0.97
O 3.44 -2.24 -1.00
S 1.29 -0.60 -1.29
C 0.15 -0.77 1.25
H -0.89 2.74 -2.91
C -1.96 2.05 1.57
H -1.93 -0.43 1.39
H 0.54 0.91 -3.40
N 2.13 -2.23 2.26
H -0.85 -0.16 -3.27
C -1.08 -0.01 0.85
H -1.76 1.84 -3.94
C 1.19 -1.10 0.37
N -3.19 1.64 1.38
H 5.02 -3.53 0.48
H 4.06 -3.26 1.92
N 1.14 -1.84 3.04
N 4.23 -3.13 0.94